## Computed geometry and vibrations (gas phase, Å, at the energy minimum)

### C1CC[C@H]2N[C@@H]3OC[C@H]3[C@H]2C1, C9H15NO

26
C1CC[C@H]2N[C@@H]3OC[C@H]3[C@H]2C1
C -1.633 1.580 -0.265
C -0.389 2.249 0.307
C 0.833 1.884 -0.527
C 1.064 0.384 -0.627
N 1.754 -0.176 0.598
C 0.925 -1.272 0.982
O 1.273 -2.667 1.311
C 0.106 -3.047 0.507
C 0.327 -1.746 -0.295
C -0.249 -0.464 -0.877
C -1.502 0.064 -0.181
H -2.525 1.904 0.271
H -1.758 1.888 -1.308
H -0.253 1.928 1.345
H -0.508 3.332 0.327
H 0.689 2.274 -1.538
H 1.737 2.359 -0.139
H 1.724 0.193 -1.476
H 1.818 0.530 1.318
H 0.196 -0.990 1.751
H -0.795 -3.067 1.123
H 0.259 -3.995 0.002
H 1.192 -1.998 -0.912
H -0.420 -0.505 -1.954
H -2.377 -0.423 -0.617
H -1.489 -0.217 0.875

Vibrational wavenumbers, cm⁻¹: 91, 156, 204, 269, 309, 340, 384, 419, 439, 488, 519, 611, 669, 742, 747, 791, 813, 858, 861, 897, 915, 943, 960, 976, 1000, 1020, 1043, 1085, 1089, 1118, 1127, 1132, 1154, 1174, 1202, 1225, 1227, 1250, 1278, 1287, 1308, 1336, 1346, 1350, 1369, 1378, 1388, 1400, 1408, 1423, 1455, 1470, 1488, 1494, 1498, 1508, 1522, 2984, 3012, 3021, 3024, 3037, 3040, 3041, 3050, 3059, 3070, 3078, 3081, 3086, 3144, 3542
Zero-point energy: 617 kJ/mol
Entropy at 298.15 K (vibrations below 60 cm^-1 counted as 60): 381.4 J/(mol K)
Rotational constants (GHz): 2.281, 0.869, 0.743

### C1CC[C@H]2N[C@H]3SCNC[C@H]3[C@@H]2C1, C10H18N2S

31
C1CC[C@H]2N[C@H]3SCNC[C@H]3[C@@H]2C1
C 1.082 2.751 0.281
C 0.977 2.539 1.793
C -0.097 1.513 2.165
C 0.191 0.231 1.412
N -0.804 -0.831 1.546
C -0.721 -1.687 0.363
S -2.397 -1.848 -0.335
C -1.945 -2.762 -1.872
N -0.615 -2.491 -2.381
C -0.152 -1.138 -2.087
C 0.228 -0.959 -0.618
C 0.200 0.466 -0.087
C 1.296 1.438 -0.478
H 1.888 3.452 0.060
H 0.156 3.212 -0.076
H 1.944 2.194 2.172
H 0.771 3.491 2.285
H -0.107 1.346 3.244
H -1.089 1.872 1.880
H 1.197 -0.115 1.702
H -0.722 -1.356 2.403
H -0.356 -2.687 0.604
H -2.692 -2.447 -2.600
H -2.049 -3.833 -1.716
H 0.039 -3.158 -1.992
H -0.953 -0.448 -2.353
H 0.702 -0.908 -2.724
H 1.234 -1.368 -0.465
H -0.773 0.900 -0.350
H 1.296 1.621 -1.555
H 2.271 1.013 -0.222

Vibrational wavenumbers, cm⁻¹: 53, 99, 130, 160, 201, 243, 299, 314, 334, 338, 400, 445, 460, 487, 502, 553, 607, 616, 698, 718, 782, 807, 824, 853, 876, 882, 907, 917, 947, 961, 995, 1042, 1063, 1069, 1080, 1097, 1120, 1124, 1137, 1145, 1163, 1185, 1206, 1224, 1234, 1257, 1279, 1294, 1298, 1318, 1323, 1333, 1347, 1354, 1360, 1374, 1380, 1383, 1386, 1415, 1417, 1449, 1491, 1492, 1494, 1497, 1500, 1502, 1507, 2918, 2987, 3004, 3016, 3020, 3025, 3032, 3033, 3050, 3052, 3070, 3078, 3078, 3086, 3098, 3110, 3528, 3574
Zero-point energy: 733 kJ/mol
Entropy at 298.15 K (vibrations below 60 cm^-1 counted as 60): 437.4 J/(mol K)
Rotational constants (GHz): 1.517, 0.470, 0.394

### C1CC[C@H]2NCC[C@H]3NCC[C@H]3[C@@H]2C1, C12H22N2

36
C1CC[C@H]2NCC[C@H]3NCC[C@H]3[C@@H]2C1
C -2.248 -0.265 -2.144
C -3.236 0.216 -1.097
C -2.790 -0.263 0.272
C -1.370 0.157 0.666
N -1.168 -0.445 1.980
C 0.058 -0.167 2.703
C 1.336 -0.706 2.070
C 1.904 0.208 1.007
N 3.126 -0.370 0.441
C 3.369 0.362 -0.793
C 1.990 0.318 -1.424
C 1.023 0.540 -0.236
C -0.328 -0.172 -0.432
C -0.858 0.251 -1.814
H -2.539 0.069 -3.142
H -2.242 -1.359 -2.162
H -3.278 1.309 -1.114
H -4.243 -0.146 -1.309
H -3.463 0.083 1.056
H -2.830 -1.359 0.287
H -1.359 1.246 0.808
H -1.286 -1.448 1.898
H 0.136 0.917 2.834
H -0.062 -0.590 3.701
H 1.154 -1.697 1.649
H 2.101 -0.830 2.843
H 2.126 1.170 1.497
H 3.897 -0.304 1.091
H 3.676 1.403 -0.620
H 4.132 -0.128 -1.395
H 1.832 -0.677 -1.843
H 1.859 1.050 -2.218
H 0.786 1.607 -0.187
H -0.174 -1.259 -0.439
H -0.156 -0.070 -2.583
H -0.876 1.348 -1.850

Vibrational wavenumbers, cm⁻¹: 46, 90, 131, 166, 214, 239, 272, 306, 311, 340, 354, 405, 430, 443, 471, 517, 528, 566, 599, 626, 729, 770, 802, 846, 863, 882, 895, 911, 927, 939, 968, 982, 984, 995, 1032, 1055, 1060, 1064, 1078, 1095, 1118, 1126, 1131, 1150, 1158, 1195, 1201, 1206, 1234, 1235, 1242, 1255, 1272, 1296, 1305, 1314, 1318, 1325, 1338, 1347, 1360, 1372, 1374, 1384, 1389, 1393, 1397, 1399, 1401, 1417, 1448, 1486, 1486, 1488, 1491, 1493, 1496, 1508, 1522, 1524, 2918, 2952, 2979, 2987, 2998, 3001, 3015, 3018, 3018, 3021, 3023, 3048, 3068, 3072, 3073, 3077, 3090, 3092, 3094, 3115, 3508, 3532
Zero-point energy: 881 kJ/mol
Entropy at 298.15 K (vibrations below 60 cm^-1 counted as 60): 447.2 J/(mol K)
Rotational constants (GHz): 1.087, 0.552, 0.388